Geometry, calculated (isolated molecules, Å, at the energy minimum)

FC(F)(F)O[C@@H]1CSC[C@H]2C[C@H]21, C7H9F3OS:

21
C7H9F3OS
F -2.470 -1.974 -2.609
C -1.273 -1.524 -2.277
F -0.422 -2.561 -2.273
F -0.853 -0.700 -3.246
O -1.361 -0.921 -1.091
C -0.105 -0.426 -0.547
C 0.350 -1.395 0.527
S 1.783 -0.737 1.397
C 0.901 0.604 2.226
C 0.113 1.482 1.288
C 0.721 1.996 0.018
C -0.385 0.977 -0.045
H 0.631 -0.398 -1.349
H 0.637 -2.347 0.087
H -0.461 -1.566 1.238
H 1.659 1.185 2.751
H 0.240 0.162 2.972
H -0.563 2.155 1.799
H 1.713 1.641 -0.222
H 0.499 3.007 -0.288
H -1.354 1.338 -0.357

Rotational constants (GHz): 1.662, 0.480, 0.421

FC(F)(F)O[C@@H]1CSC[C@@H]2SCCC[C@H]21, C9H13F3OS2:

28
C9H13F3OS2
F 2.743 1.917 0.724
C 2.498 1.182 1.818
F 2.049 2.036 2.749
F 3.644 0.676 2.238
O 1.652 0.177 1.584
C 0.310 0.564 1.175
C -0.590 0.423 2.387
S -2.272 0.931 2.004
C -2.539 -0.243 0.664
C -1.512 -0.085 -0.447
S -2.018 -1.241 -1.755
C -0.691 -0.924 -2.937
C 0.678 -1.117 -2.311
C 0.918 -0.169 -1.144
C -0.071 -0.349 0.010
H 0.325 1.603 0.843
H -0.240 1.066 3.191
H -0.578 -0.610 2.738
H -3.541 -0.053 0.282
H -2.514 -1.260 1.060
H -1.579 0.932 -0.846
H -0.859 -1.620 -3.758
H -0.798 0.090 -3.329
H 0.775 -2.151 -1.973
H 1.445 -0.949 -3.071
H 0.852 0.866 -1.499
H 1.930 -0.308 -0.770
H -0.017 -1.382 0.372

Rotational constants (GHz): 0.702, 0.333, 0.242

FC(F)(F)O[C@@H]1N[C@H]1CSC1SCCS1, C7H10F3NOS3:

25
C7H10F3NOS3
F 3.721 1.146 -1.865
C 3.962 1.399 -0.572
F 4.909 2.314 -0.498
F 4.436 0.262 -0.047
O 2.881 1.856 0.073
C 1.767 0.985 0.039
N 0.870 1.201 1.132
C 1.622 -0.059 1.067
C 0.960 -1.385 0.781
S -0.205 -1.403 -0.613
C -1.796 -1.594 0.242
S -3.020 -1.988 -1.046
C -3.934 -0.417 -0.982
C -3.048 0.618 -0.318
S -2.372 -0.156 1.163
H 1.371 0.836 -0.956
H -0.093 1.058 0.837
H 2.408 -0.112 1.810
H 1.732 -2.122 0.558
H 0.425 -1.733 1.666
H -1.731 -2.426 0.940
H -4.851 -0.559 -0.415
H -4.175 -0.136 -2.007
H -3.608 1.500 -0.012
H -2.231 0.914 -0.976

Rotational constants (GHz): 1.061, 0.180, 0.176

FC(F)(F)O[C@@H]1N[C@@H]2C[C@@H](Br)S[C@H]21, C6H7BrF3NOS:

20
C6H7BrF3NOS
F 0.322 3.386 1.834
C -0.257 3.216 0.640
F -1.499 2.779 0.876
F -0.329 4.389 0.044
O 0.435 2.381 -0.151
C 0.530 1.050 0.326
N 1.534 0.286 -0.433
C 0.684 -0.907 -0.179
C 0.257 -2.081 -1.020
C -1.065 -2.463 -0.299
Br -0.714 -3.810 1.086
S -1.850 -0.964 0.453
C -0.500 0.028 -0.183
H 0.677 1.045 1.407
H 2.452 0.262 -0.006
H 0.841 -1.273 0.843
H 0.039 -1.769 -2.042
H 0.928 -2.936 -1.030
H -1.778 -2.947 -0.955
H -0.706 0.328 -1.210

Rotational constants (GHz): 1.431, 0.212, 0.202

FC(F)(F)O[C@@H]1N[C@@H]2C[C@H](Br)S[C@@H]21, C6H7BrF3NOS:

20
C6H7BrF3NOS
F -1.530 -2.804 0.528
C -0.268 -2.822 0.977
F 0.348 -3.867 0.464
F -0.347 -2.994 2.306
O 0.411 -1.718 0.646
C -0.221 -0.495 1.004
N -1.116 0.045 0.006
C -0.490 1.380 0.076
C -0.011 1.931 -1.252
C 1.192 1.112 -1.711
Br 0.674 -0.402 -2.851
S 2.103 0.647 -0.234
C 0.684 0.742 0.865
H -0.641 -0.603 2.006
H -2.107 -0.031 0.178
H -1.055 2.118 0.647
H -0.801 1.923 -2.001
H 0.326 2.960 -1.106
H 1.861 1.679 -2.347
H 0.987 1.199 1.801

Rotational constants (GHz): 0.805, 0.376, 0.317

FC(F)(F)O[C@@H]1N[C@@H]2C[C@H](Br)S[C@H]21, C6H7BrF3NOS:

20
C6H7BrF3NOS
F -2.543 -2.020 2.923
C -2.283 -1.005 2.125
F -1.606 -0.080 2.815
F -3.444 -0.441 1.769
O -1.590 -1.460 1.070
C -1.150 -0.455 0.172
N -0.650 -1.045 -1.081
C 0.286 0.109 -1.144
C 1.743 0.225 -1.514
C 2.165 1.453 -0.652
Br 4.028 1.295 -0.104
S 1.035 1.670 0.805
C 0.262 0.116 0.365
H -1.929 0.298 0.041
H -1.333 -1.094 -1.826
H -0.238 1.002 -1.505
H 2.294 -0.660 -1.203
H 1.953 0.434 -2.561
H 2.139 2.374 -1.224
H 0.861 -0.717 0.731

Rotational constants (GHz): 1.332, 0.210, 0.197